Bond strengths, calculated (isolated molecules, 298.15 K, ±0.02 eV):

CC(=O)OCSCC#N:

bond: radicals formed; bond dissociation enthalpy (eV)
C-C: methyl radical, [CH3] + N#CCSCO[C]=O; 4.156
C-O: acetyl radical, C[C]=O + N#CCSC[O]; 4.329
C-O: CC([O])=O + [CH2]SCC#N; 3.589
C-S: [CH2]OC(C)=O + N#CC[S]; 3.283
C-S: CC(=O)OC[S] + [CH2]C#N; 2.834
C-C: [CH2]SCOC(C)=O + [C]#N; 4.878
C-H: [CH2]C(=O)OCSCC#N + hydrogen atom, [H]; 4.286
C-H: CC(=O)O[CH]SCC#N + hydrogen atom, [H]; 4.184
C-H: CC(=O)OCS[CH]C#N + hydrogen atom, [H]; 3.797

CC(=O)OCSCC(=O)O:

C-C: methyl radical, [CH3] + O=[C]OCSCC(=O)O; 4.140
C-O: acetyl radical, C[C]=O + [O]CSCC(=O)O; 4.293
C-O: CC([O])=O + [CH2]SCC(=O)O; 3.573
C-S: [CH2]OC(C)=O + O=C(O)C[S]; 3.257
C-S: CC(=O)OC[S] + [CH2]C(=O)O; 3.002
C-C: [CH2]SCOC(C)=O + O=[C]O; 3.710
C-O: CC(=O)OCSC[C]=O + hydroxyl radical, [OH]; 4.705
C-H: [CH2]C(=O)OCSCC(=O)O + hydrogen atom, [H]; 4.293
C-H: CC(=O)O[CH]SCC(=O)O + hydrogen atom, [H]; 4.173
C-H: CC(=O)OCS[CH]C(=O)O + hydrogen atom, [H]; 3.803
O-H: CC(=O)OCSCC([O])=O + hydrogen atom, [H]; 4.701

CC(=O)OCSCC(C)(C)C:

C-C: methyl radical, [CH3] + CC(C)(C)CSCO[C]=O; 4.102
C-O: acetyl radical, C[C]=O + CC(C)(C)CSC[O]; 4.215
C-O: CC([O])=O + [CH2]SCC(C)(C)C; 3.519
C-S: [CH2]OC(C)=O + CC(C)(C)C[S]; 3.136
C-S: CC(=O)OC[S] + [CH2]C(C)(C)C; 3.239
C-C: [CH2]SCOC(C)=O + tert-butyl radical, C[C](C)C; 3.510
C-C: C[C](C)CSCOC(C)=O + methyl radical, [CH3]; 3.740
C-H: [CH2]C(=O)OCSCC(C)(C)C + hydrogen atom, [H]; 4.280
C-H: CC(=O)O[CH]SCC(C)(C)C + hydrogen atom, [H]; 4.109
C-H: CC(=O)OCS[CH]C(C)(C)C + hydrogen atom, [H]; 4.096
C-H: [CH2]C(C)(C)CSCOC(C)=O + hydrogen atom, [H]; 4.448

CC(=O)OCSCC(C)C:

C-C: methyl radical, [CH3] + CC(C)CSCO[C]=O; 4.047
C-O: acetyl radical, C[C]=O + CC(C)CSC[O]; 4.162
C-O: CC([O])=O + [CH2]SCC(C)C; 3.460
C-S: [CH2]OC(C)=O + CC(C)C[S]; 3.115
C-S: CC(=O)OC[S] + [CH2]C(C)C; 3.186
C-C: [CH2]SCOC(C)=O + isopropyl radical, C[CH]C; 3.518
C-C: C[CH]CSCOC(C)=O + methyl radical, [CH3]; 3.779
C-H: [CH2]C(=O)OCSCC(C)C + hydrogen atom, [H]; 4.276
C-H: CC(=O)O[CH]SCC(C)C + hydrogen atom, [H]; 4.050
C-H: CC(=O)OCS[CH]C(C)C + hydrogen atom, [H]; 4.056
C-H: C[C](C)CSCOC(C)=O + hydrogen atom, [H]; 4.118
C-H: [CH2]C(C)CSCOC(C)=O + hydrogen atom, [H]; 4.421

CC(=O)OCSCC=O:

C-C: methyl radical, [CH3] + O=[C]OCSCC=O; 4.142
C-O: acetyl radical, C[C]=O + [O]CSCC=O; 4.237
C-O: CC([O])=O + [CH2]SCC=O; 3.523
C-S: [CH2]OC(C)=O + O=CC[S]; 3.197
C-S: CC(=O)OC[S] + [CH2]C=O; 2.887
C-C: [CH2]SCOC(C)=O + formyl radical, [CH]=O; 3.333
C-H: [CH2]C(=O)OCSCC=O + hydrogen atom, [H]; 4.311
C-H: CC(=O)O[CH]SCC=O + hydrogen atom, [H]; 4.117
C-H: CC(=O)OCS[CH]C=O + hydrogen atom, [H]; 3.704
C-H: CC(=O)OCSC[C]=O + hydrogen atom, [H]; 3.859

CC(=O)OCSCF:

C-C: methyl radical, [CH3] + O=[C]OCSCF; 4.140
C-O: acetyl radical, C[C]=O + [O]CSCF; 4.258
C-O: CC([O])=O + [CH2]SCF; 3.567
C-S: [CH2]OC(C)=O + FC[S]; 3.168
C-S: CC(=O)OC[S] + [CH2]F; 3.263
C-F: [CH2]SCOC(C)=O + fluorine atom, [F]; 4.584
C-H: [CH2]C(=O)OCSCF + hydrogen atom, [H]; 4.330
C-H: CC(=O)O[CH]SCF + hydrogen atom, [H]; 4.180
C-H: CC(=O)OCS[CH]F + hydrogen atom, [H]; 4.268

CC(=O)OCSCN:

C-C: methyl radical, [CH3] + NCSCO[C]=O; 4.120
C-O: acetyl radical, C[C]=O + NCSC[O]; 4.193
C-O: CC([O])=O + [CH2]SCN; 3.532
C-S: [CH2]OC(C)=O + NC[S]; 3.203
C-S: CC(=O)OC[S] + [CH2]N; 2.993
C-N: [CH2]SCOC(C)=O + amino radical, [NH2]; 3.546
C-H: [CH2]C(=O)OCSCN + hydrogen atom, [H]; 4.237
C-H: CC(=O)O[CH]SCN + hydrogen atom, [H]; 4.128
C-H: CC(=O)OCS[CH]N + hydrogen atom, [H]; 3.964
N-H: CC(=O)OCSC[NH] + hydrogen atom, [H]; 4.406

CC(=O)OCSCS(C)(=O)=O:

C-C: methyl radical, [CH3] + CS(=O)(=O)CSCO[C]=O; 4.145
C-O: acetyl radical, C[C]=O + CS(=O)(=O)CSC[O]; 4.289
C-O: CC([O])=O + [CH2]SCS(C)(=O)=O; 3.608
C-S: [CH2]OC(C)=O + CS(=O)(=O)C[S]; 3.298
C-S: CC(=O)OC[S] + [CH2]S(C)(=O)=O; 3.354
C-S: [CH2]SCOC(C)=O + C[S](=O)=O; 2.869
C-S: CC(=O)OCSC[S](=O)=O + methyl radical, [CH3]; 3.142
C-H: [CH2]C(=O)OCSCS(C)(=O)=O + hydrogen atom, [H]; 4.275
C-H: CC(=O)O[CH]SCS(C)(=O)=O + hydrogen atom, [H]; 4.208
C-H: CC(=O)OCS[CH]S(C)(=O)=O + hydrogen atom, [H]; 4.137
C-H: [CH2]S(=O)(=O)CSCOC(C)=O + hydrogen atom, [H]; 4.549